Deprotonation enthalpy by substituent, computed (gas phase, 298.15 K, from a machine-learned potential, ±0.02 eV):

substituent: molecule | product | deprotonation enthalpy (eV)
cyano: N#CC(N)C(=O)OCC(N)=O | N#CC([NH-])C(=O)OCC(N)=O | 15.264
trifluoromethyl: NC(=O)COC(=O)C(N)C(F)(F)F | [NH-]C(C(=O)OCC(N)=O)C(F)(F)F | 15.322
ethynyl: C#CC(N)C(=O)OCC(N)=O | C#CC([NH-])C(=O)OCC(N)=O | 15.594
methoxy: COC(N)C(=O)OCC(N)=O | COC([NH-])C(=O)OCC(N)=O | 15.607
dimethylamino: CN(C)C(N)C(=O)OCC(N)=O | CN(C)C([NH-])C(=O)OCC(N)=O | 15.608
hydroxy: NC(=O)COC(=O)C(N)O | [NH-]C(O)C(=O)OCC(N)=O | 15.613
benzyl: NC(=O)COC(=O)C(N)Cc1ccccc1 | [NH-]C(Cc1ccccc1)C(=O)OCC(N)=O | 15.675
acetamido: CC(=O)NC(N)C(=O)OCC(N)=O | CC(=O)NC([NH-])C(=O)OCC(N)=O | 15.813
carbamoyl: NC(=O)COC(=O)C(N)C(N)=O | [NH-]C(C(N)=O)C(=O)OCC(N)=O | 15.849
methoxycarbonyl: COC(=O)C(N)C(=O)OCC(N)=O | COC(=O)C([NH-])C(=O)OCC(N)=O | 16.070
phenyl: NC(=O)COC(=O)C(N)c1ccccc1 | [NH-]C(C(=O)OCC(N)=O)c1ccccc1 | 16.176
hydroxymethyl: NC(=O)COC(=O)C(N)CO | [NH-]C(CO)C(=O)OCC(N)=O | 16.190
aminomethyl: NCC(N)C(=O)OCC(N)=O | [NH-]C(CN)C(=O)OCC(N)=O | 16.333